Geometry, computed (gas phase, Å, at the energy minimum)

N#CC[C@H](O)/C=C\c1cccs1, C9H9NOS

21
N#CC[C@H](O)/C=C\c1cccs1 C9H9NOS
O -1.3712 1.4016 -0.5523
C -0.4227 1.1792 0.4847
C 2.0974 -2.6652 -1.9835
H 0.5414 1.1322 -0.0214
C -1.6782 2.5596 2.0978
H 0.3885 2.2578 2.1839
H 1.5523 -1.2672 -3.5341
C -0.3885 2.3864 1.4305
H -1.2387 -0.0391 2.1425
H 2.8204 -3.3026 -2.4632
H -0.1709 3.2848 0.8559
N -2.7221 2.6463 2.5875
C -0.6559 -0.1002 1.2299
H -2.2515 1.2602 -0.1916
C -0.1947 -1.3031 0.8533
C 0.5643 -1.6006 -0.3532
H -0.3944 -2.1443 1.5067
H -0.1100 -0.1643 -1.8179
C 1.4295 -1.5972 -2.5145
S 1.6565 -2.9370 -0.3561
C 0.5484 -0.9874 -1.5851

Rotational constants (GHz): 2.399, 0.371, 0.340

CCC(=O)c1cccc(C(C)=O)c1, C11H12O2

25
CCC(=O)c1cccc(C(C)=O)c1 C11H12O2
C 2.0776 -1.4017 1.5912
C -2.4569 1.5552 -1.7443
C -3.6005 1.1530 -0.8509
H 3.1508 -2.5511 3.0626
H 2.0950 1.3626 -2.5622
H 2.4630 -1.9579 0.7329
C 2.1288 -2.2410 2.8538
C -0.8268 0.3137 -0.2677
H -3.6786 0.0673 -0.7973
C 0.6769 -0.9401 1.2572
H 1.7536 -1.6791 3.7060
H -1.6195 0.0035 0.3974
C -1.0772 1.0960 -1.3881
H 1.5097 -3.1291 2.7523
C 0.4725 -0.0984 0.0357
C -0.0154 1.4735 -2.2164
C 1.2760 1.0690 -1.9214
H -0.2303 2.0845 -3.0812
H -4.5192 1.5686 -1.2512
H 2.7132 -0.5171 1.6813
H -3.4403 1.5182 0.1633
C 1.5218 0.2830 -0.7977
H 2.5333 -0.0275 -0.5792
O -2.6386 2.2349 -2.7338
O -0.2689 -1.2399 1.9575

Rotational constants (GHz): 1.730, 0.425, 0.343

CC#C[C@@H]1C=C[C@H](c2ccccc2)C=C1, C15H14

29
CC#C[C@@H]1C=C[C@H](c2ccccc2)C=C1 C15H14
C -2.9472 -0.9085 -1.0745
C -0.6279 -1.0664 1.6136
H -0.1861 0.9402 -0.4446
H 3.2498 3.3516 0.9939
C 0.3944 -1.9328 -0.4835
H 0.6892 -0.4096 3.1047
C 0.5829 -0.8175 2.1077
H 2.4874 -1.9366 -0.5812
H -4.6561 -0.2452 -2.1908
H 4.7329 2.5877 1.5649
H 4.3327 2.5632 -0.1519
H -3.3586 -1.8919 -0.8854
C 3.1964 1.2449 1.0345
C 2.6045 0.2041 1.1845
H 2.4904 -1.7296 1.9321
H -1.4807 2.5926 -1.7493
C -0.8821 -1.5902 0.2294
C 1.8586 -1.0540 1.3441
H -3.7206 2.0048 -2.6246
C -3.1544 1.2821 -2.0546
C 3.9154 2.5024 0.8515
C -1.6880 -0.5861 -0.5778
C -1.8940 1.6115 -1.5617
H 0.2921 -2.3778 -1.4659
H -1.4923 -2.4962 0.3058
C 1.6097 -1.6894 0.0020
C -3.6793 0.0198 -1.8107
H -1.5031 -0.8570 2.2165
C -1.1660 0.6841 -0.8287

Rotational constants (GHz): 1.022, 0.367, 0.301

CC(C)(C)c1cccc(C(=O)c2cccnc2)c1, C16H17NO

35
CC(C)(C)c1cccc(C(=O)c2cccnc2)c1 C16H17NO
C -0.7770 -2.3504 1.2861
H 0.6098 1.4282 1.6308
C -0.0758 -0.5516 -0.1194
C -0.8946 -1.0180 -1.1437
H -0.4812 0.8410 2.8872
C -1.5949 -2.8309 0.2619
H 2.6776 -1.7229 1.4635
N -0.9407 3.3393 -1.6362
C -1.0763 2.0136 -1.5472
H -2.1835 -3.7228 0.4245
H 1.5154 -1.0362 4.2274
C -0.2303 1.6580 -3.7560
H 1.2081 1.1945 3.2718
C 0.9285 -0.6603 2.1942
C 0.0035 -1.2093 1.1130
H 2.5001 -0.1038 0.7851
H -0.7539 -2.8858 2.2235
C -1.6514 -2.1770 -0.9556
O -1.1768 -0.9872 -3.4840
H -0.3197 4.8979 -2.8187
C -0.9494 -0.3476 -2.4733
H 0.5290 0.3284 -0.2920
C 0.8458 -1.4709 3.4852
H -2.2674 -2.5403 -1.7657
H 3.0467 -0.3020 2.4504
C -0.4340 3.8227 -2.7718
C -0.7297 1.1276 -2.5677
H 1.1480 -2.5070 3.3303
C 2.3750 -0.6999 1.6884
C 0.5408 0.7887 2.5104
H 0.0167 0.9902 -4.5693
H -0.1629 -1.4619 3.8989
H -1.5019 1.6426 -0.6235
C -0.0691 3.0291 -3.8560
H 0.3258 3.4838 -4.7525

Rotational constants (GHz): 0.679, 0.273, 0.215